## Heats of reaction, calculated (isolated molecules, 298.15 K, ±0.03 eV)

reaction: type, ΔH (eV)
C#CCC(C)CC=C + 1,3-butadiene (C=CC=C) ⇌ C#CCC(C)CC1CC=CCC1: Diels-Alder reaction with 1,3-butadiene, -1.692
C#CCC(C)CCC + hydrogen ([H][H]) ⇌ C=CCC(C)CCC: hydrogenation of the C#C bond to C=C, -1.700